Computed conformers (gas phase, atoms numbered as in the SMILES, hydrogens last, ±0.1 kcal/mol)

**C=C(C)C(=N)CCN**

| conformer | shape | energy above the lowest (kcal/mol) |
| --- | --- | --- |
| 1 | C1-C2-C4-N5 -179°; C2-C4-C6-C7 -83°; C4-C6-C7-N8 -61°; C6-C7-N8-H19 67° | 0.00 |
| 2 | C1-C2-C4-N5 178°; C2-C4-C6-C7 -80°; C4-C6-C7-N8 177°; C6-C7-N8-H19 66° | 1.03 |
| 3 | C1-C2-C4-N5 -174°; C2-C4-C6-C7 -97°; C4-C6-C7-N8 71°; C6-C7-N8-H19 178° | 1.08 |
| 4 | C1-C2-C4-N5 -180°; C2-C4-C6-C7 81°; C4-C6-C7-N8 179°; C6-C7-N8-H19 68° | 1.22 |
| 5 | C1-C2-C4-N5 -173°; C2-C4-C6-C7 167°; C4-C6-C7-N8 -67°; C6-C7-N8-H19 -65° | 1.28 |

**CN(c1cncnc1)c1cncc2scnc12**

| conformer | shape | energy above the lowest (kcal/mol) |
| --- | --- | --- |
| 1 | C1-N2-C3-C4 9°; C1-N2-C9-C10 -120° | 0.00 |
| 2 | C1-N2-C3-C4 -9°; C1-N2-C9-C10 98° | 0.24 |
| 3 | C1-N2-C3-C4 7°; C1-N2-C9-C10 -92° | 0.25 |
| 4 | C1-N2-C3-C4 1°; C1-N2-C9-C10 -76° | 0.34 |
| 5 | C1-N2-C3-C4 -167°; C1-N2-C9-C10 -127° | 0.54 |

**CS[C@H]1CCC=C[C@@H]1c1ccc(C)cc1**

| conformer | shape | energy above the lowest (kcal/mol) |
| --- | --- | --- |
| 1 | C1-S2-C3-C4 148°; C7-C8-C9-C10 -52° | 0.00 |
| 2 | C1-S2-C3-C4 64°; C7-C8-C9-C10 -31° | 0.85 |
| 3 | C1-S2-C3-C4 73°; C7-C8-C9-C10 129° | 0.85 |
| 4 | C1-S2-C3-C4 162°; C7-C8-C9-C10 151° | 0.94 |
| 5 | C1-S2-C3-C4 -58°; C7-C8-C9-C10 133° | 1.25 |

**CC(C)([C@H](Br)OC(=O)c1cscn1)[C@]1(C(=O)O)CNC[C@@H](Br)C1**

| conformer | shape | energy above the lowest (kcal/mol) |
| --- | --- | --- |
| 1 | C1-C2-C4-Br5 -173°; C2-C4-O6-C7 -150°; C4-O6-C7-O8 2°; O6-C7-C9-C10 174°; C1-C2-C14-C15 -80°; C2 on C14 equatorial; C15 on C14 axial; Br22 on C21 axial; hydrogen bond O17-H···N13 2.05 Å | 0.00 |
| 2 | C1-C2-C4-Br5 179°; C2-C4-O6-C7 -145°; C4-O6-C7-O8 0°; O6-C7-C9-C10 177°; C1-C2-C14-C15 35°; C2 on C14 equatorial; C15 on C14 axial; Br22 on C21 axial | 0.91 |
| 3 | C1-C2-C4-Br5 180°; C2-C4-O6-C7 -143°; C4-O6-C7-O8 6°; O6-C7-C9-C10 7°; C1-C2-C14-C15 35°; C2 on C14 equatorial; C15 on C14 axial; Br22 on C21 axial | 1.11 |
| 4 | C1-C2-C4-Br5 -64°; C2-C4-O6-C7 -153°; C4-O6-C7-O8 -4°; O6-C7-C9-C10 176°; C1-C2-C14-C15 39° | 3.27 |
| 5 | C1-C2-C4-Br5 69°; C2-C4-O6-C7 -155°; C4-O6-C7-O8 -4°; O6-C7-C9-C10 175°; C1-C2-C14-C15 -172° | 4.23 |

**CC(C)([C@H](Br)OC(=O)c1cscn1)[C@@]1(C(=O)O)CNC[C@H](Br)C1**

| conformer | shape | energy above the lowest (kcal/mol) |
| --- | --- | --- |
| 1 | C1-C2-C4-Br5 -67°; C2-C4-O6-C7 -143°; C4-O6-C7-O8 1°; O6-C7-C9-C10 -180°; C1-C2-C14-C15 -80°; C2 on C14 equatorial; C15 on C14 axial; Br22 on C21 axial | 0.00 |
| 2 | C1-C2-C4-Br5 -61°; C2-C4-O6-C7 -153°; C4-O6-C7-O8 -1°; O6-C7-C9-C10 165°; C1-C2-C14-C15 168° | 0.47 |
| 3 | C1-C2-C4-Br5 58°; C2-C4-O6-C7 -148°; C4-O6-C7-O8 -7°; O6-C7-C9-C10 -179°; C1-C2-C14-C15 161° | 0.96 |
| 4 | C1-C2-C4-Br5 71°; C2-C4-O6-C7 -154°; C4-O6-C7-O8 -10°; O6-C7-C9-C10 170°; C1-C2-C14-C15 -46° | 1.57 |
| 5 | C1-C2-C4-Br5 62°; C2-C4-O6-C7 -151°; C4-O6-C7-O8 -2°; O6-C7-C9-C10 158°; C1-C2-C14-C15 48° | 1.71 |

**CC(C)([C@H](Br)OC(=O)c1cscn1)[C@@]1(C(=O)O)CNC[C@@H](Br)C1**

| conformer | shape | energy above the lowest (kcal/mol) |
| --- | --- | --- |
| 1 | C1-C2-C4-Br5 -61°; C2-C4-O6-C7 -152°; C4-O6-C7-O8 4°; O6-C7-C9-C10 175°; C1-C2-C14-C15 159°; C2 on C14 equatorial; C15 on C14 axial; Br22 on C21 equatorial; hydrogen bond O17-H···N13 2.03 Å | 0.00 |
| 2 | C1-C2-C4-Br5 57°; C2-C4-O6-C7 -149°; C4-O6-C7-O8 -2°; O6-C7-C9-C10 2°; C1-C2-C14-C15 157°; C2 on C14 equatorial; C15 on C14 axial; Br22 on C21 equatorial | 1.28 |
| 3 | C1-C2-C4-Br5 178°; C2-C4-O6-C7 -150°; C4-O6-C7-O8 0°; O6-C7-C9-C10 178°; C1-C2-C14-C15 -35°; C2 on C14 equatorial; C15 on C14 axial; Br22 on C21 equatorial | 1.65 |
| 4 | C1-C2-C4-Br5 -43°; C2-C4-O6-C7 -149°; C4-O6-C7-O8 5°; O6-C7-C9-C10 10°; C1-C2-C14-C15 -45°; C2 on C14 equatorial; C15 on C14 axial; Br22 on C21 equatorial; hydrogen bond O17-H···N19 1.72 Å | 2.29 |
| 5 | C1-C2-C4-Br5 60°; C2-C4-O6-C7 -148°; C4-O6-C7-O8 2°; O6-C7-C9-C10 176°; C1-C2-C14-C15 -156°; C2 on C14 equatorial; C15 on C14 axial; Br22 on C21 equatorial | 3.08 |